## Conformers of C=C[C@@H](CCl)O/C=C\[C@@H]1CO1, computed (gas phase, atoms numbered as in the SMILES, hydrogens last, from a machine-learned potential, ±0.4 kJ/mol)

{"conformer": "1", "shape": "C1-C2-C3-C4 116°; C2-C3-C4-Cl5 -174°; C2-C3-O6-C7 72°; C3-O6-C7-C8 -162°; C7-C8-C9-C10 -153°", "delta_e_kj_per_mol": 0.0}
{"conformer": "2", "shape": "C1-C2-C3-C4 117°; C2-C3-C4-Cl5 -174°; C2-C3-O6-C7 71°; C3-O6-C7-C8 -178°; C7-C8-C9-C10 -152°", "delta_e_kj_per_mol": 0.1}
{"conformer": "3", "shape": "C1-C2-C3-C4 -123°; C2-C3-C4-Cl5 -67°; C2-C3-O6-C7 158°; C3-O6-C7-C8 167°; C7-C8-C9-C10 -152°", "delta_e_kj_per_mol": 1.4}
{"conformer": "4", "shape": "C1-C2-C3-C4 117°; C2-C3-C4-Cl5 57°; C2-C3-O6-C7 66°; C3-O6-C7-C8 -164°; C7-C8-C9-C10 -147°", "delta_e_kj_per_mol": 2.0}